**Conformers of C#CCC[C@H](C=O)C(=O)O (computed, gas phase, atoms numbered as in the SMILES, hydrogens last, ±0.004 eV)**

conformer: shape, energy above the lowest (eV)
1: C2-C3-C4-C5 -59°; C3-C4-C5-C6 -70°; C4-C5-C6-O7 -4°; C4-C5-C8-O9 3°; C5-C8-O10-H18 -179°, 0.000
2: C2-C3-C4-C5 -58°; C3-C4-C5-C6 75°; C4-C5-C6-O7 -155°; C4-C5-C8-O9 -28°; C5-C8-O10-H18 -9°; hydrogen bond O10-H···O7 1.74 Å, 0.016
3: C2-C3-C4-C5 179°; C3-C4-C5-C6 69°; C4-C5-C6-O7 13°; C4-C5-C8-O9 117°; C5-C8-O10-H18 179°, 0.061
4: C2-C3-C4-C5 61°; C3-C4-C5-C6 -166°; C4-C5-C6-O7 17°; C4-C5-C8-O9 94°; C5-C8-O10-H18 178°, 0.064
5: C2-C3-C4-C5 -179°; C3-C4-C5-C6 -72°; C4-C5-C6-O7 -3°; C4-C5-C8-O9 5°; C5-C8-O10-H18 -179°, 0.070